**Enthalpies of homolysis of CC(=O)Oc1cnc(Cc2ccccc2)nc1 (computed, gas phase, 298.15 K, ±0.6 kcal/mol)**

bond: radicals formed; enthalpy of homolysis (kcal/mol)
C-O: C[C]=O + [O]c1cnc(Cc2ccccc2)nc1; 76.8
C-H: CC(=O)Oc1cnc([CH]c2ccccc2)nc1 + [H]; 82.7
C-C: CC(=O)Oc1cn[c]nc1 + [CH2]c1ccccc1; 90.8
C-C: [CH2]c1ncc(OC(C)=O)cn1 + [c]1ccccc1; 93.1
C-C: [CH3] + O=[C]Oc1cnc(Cc2ccccc2)nc1; 94.6
C-H: [CH2]C(=O)Oc1cnc(Cc2ccccc2)nc1 + [H]; 98.5
C-O: CC([O])=O + [c]1cnc(Cc2ccccc2)nc1; 99.8
C-H: CC(=O)Oc1[c]nc(Cc2ccccc2)nc1 + [H]; 106.9
C-H: CC(=O)Oc1cnc(Cc2c[c]ccc2)nc1 + [H]; 112.5
C-H: CC(=O)Oc1cnc(Cc2cc[c]cc2)nc1 + [H]; 112.8
C-H: CC(=O)Oc1cnc(Cc2[c]cccc2)nc1 + [H]; 113.0